Computed reaction thermochemistry (gas phase, 298.15 K, ±3 kJ/mol)

| reaction | ΔH (kJ/mol) | Gibbs energy of reaction (kJ/mol) |
| --- | --- | --- |
| NC(=O)CC(=O)Cc1ccc(N)cc1 + O = NC(=O)CC(O)(O)Cc1ccc(N)cc1 | -35.9 | 13.9 |
| NC(=O)CC(=O)Cc1ccc(N)cc1 + [H][H] = NC(=O)CC(O)Cc1ccc(N)cc1 | -69.2 | -31.7 |
| NC(=O)CC(=O)Cc1ccc(N)cc1 + CN = CN=C(CC(N)=O)Cc1ccc(N)cc1 + O | -1.4 | 5.3 |
| NC(=O)CC(=O)Cc1ccc(N)cc1 + C#N = N#CC(O)(CC(N)=O)Cc1ccc(N)cc1 | -57.0 | -8.0 |
| NC(=O)CC(=O)Cc1ccccc1 + O[N+](=O)[O-] = NC(=O)CC(=O)Cc1ccc([N+](=O)[O-])cc1 + O | -125.2 | -119.9 |
| NC(=O)CC(=O)Cc1ccccc1 + CN = CN=C(CC(N)=O)Cc1ccccc1 + O | -3.0 | 3.9 |
| NC(=O)CC(=O)Cc1ccccc1 + C = CCC(N)=O + O=CCc1ccccc1 | 44.5 | 28.2 |
| NC(=O)CC(=O)Cc1ccccc1 + ClCl = NC(=O)CC(=O)Cc1cccc(Cl)c1 + Cl | -121.2 | -118.1 |